## Vibrations, computed (isolated molecules, harmonic)

### CC[C@H]1C[C@@H](S(N)(=O)=O)[C@H]([N+](=O)[O-])CN1CSc1cnno1, C10H17N5O5S2

Vibrational wavenumbers, cm⁻¹: 25, 30, 42, 47, 68, 75, 83, 100, 108, 123, 140, 167, 174, 199, 218, 243, 250, 265, 278, 291, 303, 336, 347, 392, 417, 423, 454, 477, 488, 500, 535, 540, 557, 605, 612, 645, 672, 680, 693, 726, 765, 773, 797, 813, 838, 900, 912, 923, 927, 958, 975, 1002, 1005, 1016, 1045, 1073, 1092, 1108, 1111, 1115, 1128, 1158, 1160, 1168, 1187, 1195, 1230, 1252, 1285, 1296, 1306, 1311, 1314, 1322, 1348, 1359, 1384, 1384, 1390, 1399, 1402, 1411, 1420, 1428, 1430, 1464, 1494, 1505, 1508, 1514, 1521, 1557, 1585, 1617, 2965, 2996, 3049, 3055, 3064, 3077, 3080, 3082, 3090, 3122, 3123, 3129, 3138, 3163, 3299, 3547, 3669
Zero-point energy: 189.5 kcal/mol
Entropy at 298.15 K (vibrations below 60 cm^-1 counted as 60): 648.2 J/(mol K)
Rotational constants (GHz): 0.452, 0.140, 0.125

### CC[C@H]1C[C@](SC)(S(N)(=O)=O)C[C@H]2CCCC[C@@H]2[C@H]1CO, C15H29NO3S2

Vibrational wavenumbers, cm⁻¹: 31, 50, 56, 67, 87, 92, 114, 127, 135, 151, 177, 178, 198, 209, 231, 235, 247, 256, 262, 276, 280, 306, 312, 328, 340, 358, 367, 386, 414, 428, 450, 459, 492, 502, 510, 527, 561, 576, 625, 649, 688, 733, 762, 796, 820, 845, 858, 874, 876, 896, 907, 927, 940, 954, 977, 980, 988, 992, 1014, 1041, 1042, 1069, 1079, 1085, 1093, 1104, 1108, 1123, 1131, 1138, 1148, 1162, 1172, 1187, 1191, 1224, 1243, 1253, 1275, 1278, 1284, 1297, 1303, 1314, 1324, 1333, 1343, 1348, 1357, 1367, 1370, 1380, 1380, 1386, 1391, 1394, 1403, 1407, 1413, 1420, 1426, 1453, 1472, 1482, 1487, 1488, 1491, 1494, 1496, 1505, 1507, 1507, 1516, 1530, 1580, 2992, 3000, 3003, 3004, 3017, 3019, 3022, 3035, 3037, 3038, 3044, 3050, 3054, 3055, 3057, 3066, 3069, 3072, 3076, 3078, 3090, 3093, 3111, 3119, 3143, 3160, 3519, 3632, 3855
Zero-point energy: 276.2 kcal/mol
Entropy at 298.15 K (vibrations below 60 cm^-1 counted as 60): 653.1 J/(mol K)
Rotational constants (GHz): 0.333, 0.224, 0.188

### CC[C@H]1C[C@](SC)(S(N)(=O)=O)C[C@@H]2CCCC[C@@H]2[C@H]1CO, C15H29NO3S2

Vibrational wavenumbers, cm⁻¹: 47, 57, 72, 86, 93, 97, 109, 119, 130, 157, 166, 179, 190, 195, 215, 233, 243, 250, 263, 268, 283, 306, 312, 321, 329, 370, 379, 395, 400, 417, 436, 461, 489, 500, 535, 550, 586, 622, 637, 657, 696, 728, 752, 779, 788, 830, 852, 886, 892, 900, 914, 926, 940, 963, 974, 984, 991, 997, 1013, 1022, 1034, 1056, 1062, 1077, 1085, 1094, 1103, 1110, 1129, 1138, 1146, 1164, 1176, 1188, 1202, 1219, 1228, 1252, 1274, 1278, 1285, 1289, 1296, 1312, 1322, 1328, 1341, 1348, 1353, 1363, 1367, 1373, 1375, 1386, 1387, 1391, 1406, 1411, 1413, 1420, 1427, 1457, 1471, 1486, 1492, 1494, 1497, 1498, 1502, 1508, 1510, 1513, 1516, 1526, 1578, 3002, 3009, 3017, 3018, 3019, 3020, 3025, 3026, 3031, 3039, 3049, 3051, 3052, 3055, 3060, 3066, 3067, 3068, 3073, 3080, 3099, 3108, 3112, 3118, 3143, 3166, 3534, 3651, 3857
Zero-point energy: 276.3 kcal/mol
Entropy at 298.15 K (vibrations below 60 cm^-1 counted as 60): 651.2 J/(mol K)
Rotational constants (GHz): 0.332, 0.226, 0.193

### CC[C@H]1C[C@](SC)(S(N)(=O)=O)C[C@@H]2CCCC[C@@H]2[C@@H]1CO, C15H29NO3S2

Vibrational wavenumbers, cm⁻¹: 48, 59, 74, 86, 101, 115, 125, 130, 157, 165, 172, 177, 201, 213, 226, 233, 244, 256, 274, 283, 302, 308, 316, 319, 351, 358, 375, 395, 403, 440, 462, 464, 488, 497, 524, 547, 561, 610, 632, 680, 704, 734, 753, 780, 792, 832, 856, 864, 877, 894, 914, 928, 939, 959, 979, 988, 995, 1004, 1016, 1026, 1041, 1056, 1060, 1080, 1090, 1092, 1097, 1114, 1124, 1135, 1160, 1168, 1172, 1190, 1200, 1212, 1237, 1249, 1267, 1275, 1283, 1290, 1303, 1306, 1316, 1336, 1344, 1347, 1353, 1359, 1368, 1375, 1382, 1384, 1389, 1393, 1402, 1406, 1416, 1418, 1428, 1456, 1470, 1484, 1486, 1492, 1495, 1499, 1501, 1508, 1510, 1516, 1519, 1529, 1594, 2978, 2996, 3006, 3016, 3018, 3020, 3026, 3032, 3033, 3035, 3038, 3039, 3040, 3052, 3056, 3067, 3074, 3078, 3082, 3096, 3102, 3104, 3114, 3120, 3145, 3170, 3522, 3641, 3850
Zero-point energy: 276.5 kcal/mol
Entropy at 298.15 K (vibrations below 60 cm^-1 counted as 60): 641.9 J/(mol K)
Rotational constants (GHz): 0.324, 0.234, 0.182

### CC[C@H]1C[C@@H](SC[N+](=O)[O-])CCCN1C=O, C10H18N2O3S

Vibrational wavenumbers, cm⁻¹: 19, 30, 39, 67, 90, 96, 124, 152, 158, 200, 229, 248, 260, 278, 293, 329, 342, 355, 406, 431, 466, 475, 518, 554, 609, 678, 730, 767, 787, 789, 814, 854, 885, 916, 923, 926, 935, 965, 988, 1019, 1025, 1063, 1072, 1080, 1131, 1143, 1156, 1178, 1208, 1225, 1242, 1272, 1285, 1293, 1297, 1319, 1339, 1347, 1361, 1379, 1386, 1393, 1398, 1400, 1403, 1422, 1439, 1444, 1464, 1483, 1484, 1493, 1496, 1504, 1511, 1518, 1610, 1741, 2979, 3024, 3027, 3030, 3037, 3040, 3043, 3054, 3067, 3077, 3079, 3087, 3096, 3106, 3114, 3119, 3126, 3188
Zero-point energy: 180.2 kcal/mol
Entropy at 298.15 K (vibrations below 60 cm^-1 counted as 60): 549.3 J/(mol K)
Rotational constants (GHz): 0.636, 0.289, 0.252

### CC[C@H]1C[C@]1(C=O)[C@H](C)CCCSC, C12H22OS

Vibrational wavenumbers, cm⁻¹: 16, 36, 46, 72, 86, 96, 113, 164, 168, 191, 207, 218, 230, 247, 264, 282, 299, 317, 377, 421, 435, 449, 482, 536, 591, 667, 736, 749, 754, 779, 818, 852, 871, 889, 928, 946, 964, 975, 979, 1008, 1018, 1039, 1041, 1062, 1076, 1086, 1111, 1121, 1133, 1144, 1183, 1205, 1218, 1258, 1290, 1305, 1312, 1330, 1344, 1352, 1358, 1385, 1398, 1401, 1413, 1417, 1432, 1443, 1467, 1476, 1487, 1489, 1491, 1496, 1500, 1503, 1506, 1510, 1512, 1750, 2938, 3015, 3027, 3030, 3033, 3036, 3041, 3043, 3048, 3069, 3077, 3090, 3103, 3105, 3108, 3115, 3117, 3127, 3128, 3138, 3145, 3233
Zero-point energy: 200.3 kcal/mol
Entropy at 298.15 K (vibrations below 60 cm^-1 counted as 60): 554.5 J/(mol K)
Rotational constants (GHz): 1.257, 0.270, 0.264